Reaction energies (computed, isolated molecules, 298.15 K, ±2 kJ/mol)

| reaction | reaction enthalpy (kJ/mol) | ΔG (kJ/mol) |
| --- | --- | --- |
| COc1nc(CN)cs1 + O[N+](=O)[O-] (nitric acid) -> COc1nc(CN)c([N+](=O)[O-])s1 + O (water) | -105 | -99 |
| COCPC + ClCl (chlorine) -> COC(Cl)PC + Cl (hydrogen chloride) | -136 | -133 |
| CCCC(O)C(N)=O + O (water) -> CCCC(O)C(=O)O + N (ammonia) | 8 | 10 |
| CCc1cnncn1 + ClCl (chlorine) -> CCc1ncnnc1Cl + Cl (hydrogen chloride) | -122 | -119 |
| CC(Cl)c1cccs1 + O (water) -> CC(O)c1cccs1 + Cl (hydrogen chloride) | 19 | 21 |
| O=P(O)(O)OC[SiH3] + O (water) -> O=P(O)(O)O (phosphoric acid) + OC[SiH3] | 14 | 11 |
| N#Cc1ncno1 + ClCl (chlorine) -> N#Cc1nc(Cl)no1 + Cl (hydrogen chloride) | -101 | -99 |
| COCNCOC(C)=O + ClCl (chlorine) -> COCNC(Cl)OC(C)=O + Cl (hydrogen chloride) | -120 | -117 |
| COCc1nnco1 + C (methane) -> COC (dimethyl ether) + Cc1nnco1 | 6 | 0 |
| N#Cc1nc(CN)co1 + ClCl (chlorine) -> N#Cc1nc(C(N)Cl)co1 + Cl (hydrogen chloride) | -136 | -133 |
| COCC(C)CCN + ClCl (chlorine) -> COCC(C)C(Cl)CN + Cl (hydrogen chloride) | -133 | -131 |
| CC(N)(C#N)CCN + ClCl (chlorine) -> N#CC(N)(CCl)CCN + Cl (hydrogen chloride) | -103 | -100 |